**Conformers of C=Cc1ccccc1/C=N/[C@H]1[C@H](S(=O)(=O)CC(=O)CF)CCN1C, calculated (gas phase, atoms numbered as in the SMILES, hydrogens last, machine-learned potential, ±0.4 kJ/mol)**

conformer,shape,ΔE (kJ/mol)
1,C1-C2-C3-C4 -139°; C7-C8-C9-N10 24°; C9-N10-C11-C12 124°; C11-C12-S13-O14 66°; C12-S13-C16-C17 101°,0.00
2,C1-C2-C3-C4 -33°; C7-C8-C9-N10 168°; C9-N10-C11-C12 115°; C11-C12-S13-O14 44°; C12-S13-C16-C17 68°,1.33
3,C1-C2-C3-C4 -35°; C7-C8-C9-N10 179°; C9-N10-C11-C12 -112°; C11-C12-S13-O14 58°; C12-S13-C16-C17 -71°,2.56
4,C1-C2-C3-C4 -38°; C7-C8-C9-N10 -20°; C9-N10-C11-C12 105°; C11-C12-S13-O14 51°; C12-S13-C16-C17 -149°,2.62
5,C1-C2-C3-C4 37°; C7-C8-C9-N10 6°; C9-N10-C11-C12 -115°; C11-C12-S13-O14 58°; C12-S13-C16-C17 -65°,3.00